**Computed bond dissociation enthalpy by substituent (gas phase, 298.15 K, machine-learned potential, ±2 kJ/mol)**

substituent	molecule	product	bond dissociation enthalpy (kJ/mol)
2-furyl	c1c[nH]c(-c2ccco2)c1	C1=C[N]C(c2ccco2)=C1 + [H]	363
bromo	Brc1ccc[nH]1	BrC1=CC=C[N]1 + [H]	379
2-hydroxyethyl	OCCc1ccc[nH]1	OCCC1=CC=C[N]1 + [H]	391
carboxy	O=C(O)c1ccc[nH]1	O=C(O)C1=CC=C[N]1 + [H]	408
nitro	O=[N+]([O-])c1ccc[nH]1	O=[N+]([O-])C1=CC=C[N]1 + [H]	418

substituent	molecule	product	bond dissociation enthalpy (kJ/mol)
ethyl	CCc1cccc(CCO)c1	CCc1cc[c]c(CCO)c1 + [H]	472
hydroxymethyl	OCCc1cccc(CO)c1	OCCc1[c]ccc(CO)c1 + [H]	473
trifluoromethyl	OCCc1cccc(C(F)(F)F)c1	OCCc1[c]ccc(C(F)(F)F)c1 + [H]	473
chloro	OCCc1cccc(Cl)c1	OCCc1[c]ccc(Cl)c1 + [H]	474
acetamido	CC(=O)Nc1cccc(CCO)c1	CC(=O)Nc1cc[c]c(CCO)c1 + [H]	475